## Calculated conformers (isolated molecules, atoms numbered as in the SMILES, hydrogens last, ±0.1 kcal/mol)

### O=C(O)C(=O)/C=C\[C@H](O)c1ccc(Cl)cc1

conformer,shape,ΔE (kcal/mol)
1,O1-C2-O3-H17 179°; O1-C2-C4-O5 -178°; C2-C4-C6-C7 170°; C6-C7-C8-O9 -146°; C7-C8-O9-H21 -176°; hydrogen bond O3-H···O5 1.99 Å,0.00
2,O1-C2-O3-H17 179°; O1-C2-C4-O5 -179°; C2-C4-C6-C7 167°; C6-C7-C8-O9 -138°; C7-C8-O9-H21 68°; hydrogen bond O3-H···O5 2.00 Å,0.66
3,O1-C2-O3-H17 180°; O1-C2-C4-O5 -178°; C2-C4-C6-C7 164°; C6-C7-C8-O9 60°; C7-C8-O9-H21 -68°; hydrogen bond O3-H···O5 2.01 Å; hydrogen bond O9-H···O5 1.91 Å,1.61
4,O1-C2-O3-H17 -179°; O1-C2-C4-O5 177°; C2-C4-C6-C7 -167°; C6-C7-C8-O9 26°; C7-C8-O9-H21 -62°; hydrogen bond O3-H···O5 2.00 Å; hydrogen bond O9-H···O5 1.87 Å,1.88

### Cc1ccccc1Oc1ccncn1

conformer,shape,ΔE (kcal/mol)
1,C6-C7-O8-C9 -102°; C7-O8-C9-C10 -179°,0.00
2,C6-C7-O8-C9 -98°; C7-O8-C9-C10 5°,1.36
3,C6-C7-O8-C9 103°; C7-O8-C9-C10 -7°,1.39

### C[Si](C)(C)c1cccc(/C=C/C#N)c1

conformer,shape,ΔE (kcal/mol)
1,C1-Si2-C5-C6 -178°; C8-C9-C10-C11 -178°,0.00
2,C1-Si2-C5-C6 -2°; C8-C9-C10-C11 -3°,0.02

### C[Si](C)(C)c1cccc(/C=C\C#N)c1

conformer,shape,ΔE (kcal/mol)
1,C1-Si2-C5-C6 7°; C8-C9-C10-C11 -169°,0.00
2,C1-Si2-C5-C6 -7°; C8-C9-C10-C11 -1°,0.48

### c1noc(/N=C(/NCC2CCCCC2)c2nn[nH]n2)n1

conformer,shape,ΔE (kcal/mol)
1,O3-C4-N5-C6 -127°; N5-C6-N7-C8 3°; C6-N7-C8-C9 -81°; N7-C8-C9-C10 175°; N5-C6-C15-N16 -165°; C8 on C9 equatorial,0.00
2,O3-C4-N5-C6 68°; N5-C6-N7-C8 6°; C6-N7-C8-C9 79°; N7-C8-C9-C10 63°; N5-C6-C15-N16 -171°; C8 on C9 equatorial,0.02
3,O3-C4-N5-C6 132°; N5-C6-N7-C8 -9°; C6-N7-C8-C9 -98°; N7-C8-C9-C10 -175°; N5-C6-C15-N16 161°; C8 on C9 equatorial,0.19
4,O3-C4-N5-C6 133°; N5-C6-N7-C8 -10°; C6-N7-C8-C9 -95°; N7-C8-C9-C10 65°; N5-C6-C15-N16 160°; C8 on C9 equatorial,0.33
5,O3-C4-N5-C6 88°; N5-C6-N7-C8 1°; C6-N7-C8-C9 -165°; N7-C8-C9-C10 -173°; N5-C6-C15-N16 179°; C8 on C9 equatorial,0.97

### c1noc(/N=C(\NCC2CCCCC2)c2nn[nH]n2)n1

conformer,shape,ΔE (kcal/mol)
1,O3-C4-N5-C6 179°; N5-C6-N7-C8 -178°; C6-N7-C8-C9 -100°; N7-C8-C9-C10 176°; N5-C6-C15-N16 -139°; C8 on C9 equatorial; hydrogen bond N7-H···N20 1.87 Å,0.00
2,O3-C4-N5-C6 177°; N5-C6-N7-C8 -168°; C6-N7-C8-C9 70°; N7-C8-C9-C10 60°; N5-C6-C15-N16 -143°; C8 on C9 equatorial; hydrogen bond N7-H···N20 1.88 Å,0.34
3,O3-C4-N5-C6 -178°; N5-C6-N7-C8 169°; C6-N7-C8-C9 -93°; N7-C8-C9-C10 63°; N5-C6-C15-N16 135°; C8 on C9 equatorial; hydrogen bond N7-H···N20 1.88 Å,0.47
4,O3-C4-N5-C6 -141°; N5-C6-N7-C8 14°; C6-N7-C8-C9 147°; N7-C8-C9-C10 173°; N5-C6-C15-N16 -174°; C8 on C9 equatorial; hydrogen bond N7-H···N16 2.21 Å,4.11
5,O3-C4-N5-C6 -58°; N5-C6-N7-C8 -9°; C6-N7-C8-C9 -148°; N7-C8-C9-C10 64°; N5-C6-C15-N16 175°; C8 on C9 equatorial; hydrogen bond N7-H···N16 2.21 Å,4.88